## Geometry, computed (gas phase, Å, at the energy minimum)

43
C17H24S2
H 0.876 -2.728 3.450
C 1.270 2.208 -1.318
C -0.716 -1.780 -1.865
H -3.219 2.525 0.666
H -0.878 2.471 0.054
H 3.785 -2.139 0.367
H -1.579 1.772 2.320
C 2.458 -2.461 2.022
C -1.746 1.151 1.435
H -2.144 0.433 -2.505
C -2.038 0.936 -1.545
H 2.046 -1.302 -1.125
S -1.024 -3.547 -1.593
C 2.769 -2.063 0.728
S -3.524 0.522 -0.606
C 1.139 -2.393 2.456
H -1.555 -1.473 -2.486
H 0.965 0.677 1.644
C -3.134 1.459 0.890
C 0.452 -1.457 0.319
H 0.663 2.389 1.806
H 3.230 -2.841 2.676
C 0.729 1.577 1.078
C 0.152 -1.904 1.609
H -2.041 2.010 -1.750
H -0.875 -1.880 1.948
C 1.843 1.880 0.056
C -0.668 -0.955 -0.572
H 2.079 2.403 -2.025
C -0.699 0.583 -0.859
H 1.118 0.211 -2.017
H 0.672 3.121 -1.276
C 1.775 -1.576 -0.116
C 0.434 1.036 -1.829
H -1.695 0.114 1.765
C -0.648 1.462 0.419
H 0.085 -3.796 -0.887
H -0.001 1.287 -2.800
H 0.188 -1.665 -2.459
H -3.911 1.205 1.610
H 2.494 1.010 -0.045
H -1.598 -1.180 -0.047
H 2.470 2.699 0.410
SMILES: SC[C@@H](c1ccccc1)[C@]12CCCC[C@@H]1CCSC2

43
C17H24S2
H 0.054 -0.200 2.559
H 0.554 1.233 0.675
C 2.146 -0.848 -1.501
C -0.272 -2.527 -0.872
H -2.333 2.183 0.813
C 4.289 -0.268 -0.560
H -1.697 3.726 -0.986
H 1.550 -1.051 -2.381
H -2.792 0.905 2.573
C 1.575 -0.944 -0.229
H -0.155 -2.331 -1.937
C 0.121 -1.319 -0.017
H 0.031 -1.655 1.017
C 2.404 -0.719 0.870
H 0.222 0.657 -1.850
H 2.000 -0.827 1.869
H -2.680 1.561 -1.683
H 0.292 -4.217 0.683
H -2.074 -0.200 3.736
C -0.876 -0.116 -0.171
H -1.308 -2.806 -0.706
C -0.505 1.005 0.837
C -1.272 2.309 0.584
H 4.361 -0.216 1.585
C -0.820 0.443 -1.605
C -2.319 -0.579 0.103
C 3.743 -0.380 0.713
C -2.052 0.113 2.694
S -2.580 -1.322 1.729
H 3.899 -0.445 -2.663
C -1.134 2.802 -0.848
H -0.897 3.063 1.281
H -0.084 3.031 -1.053
C 3.484 -0.510 -1.667
S 0.743 -4.000 -0.558
H -0.399 1.450 2.929
H -1.163 -0.324 -2.305
C -1.609 1.731 -1.819
H -3.001 0.266 0.016
H -1.476 2.062 -2.850
C -0.656 0.587 2.308
H -2.645 -1.314 -0.631
H 5.329 -0.007 -0.687
SMILES: SC[C@@H](c1ccccc1)[C@]12CCCC[C@H]1CCSC2

34
C14H17NO2
C 0.499 6.270 -1.308
C 0.196 -3.854 0.287
H -0.085 -3.951 1.337
H 1.703 -2.326 0.582
C -0.533 4.063 -1.560
H -1.436 -5.093 -0.410
H 1.598 -4.789 -1.073
C 0.169 4.980 -0.775
C -1.043 -4.089 -0.568
H 0.902 -5.892 0.111
C 0.735 -2.444 0.082
H 0.926 -2.252 -0.978
C 0.543 4.645 0.526
C 0.144 0.060 0.157
C -0.787 1.096 0.782
C 1.276 -4.879 -0.034
O -0.657 1.099 2.188
C -0.146 -1.348 0.632
C -0.469 2.472 0.259
H -0.798 -3.991 -1.627
H -1.402 2.113 -1.644
O -1.024 -1.572 1.443
H 2.152 -4.748 0.602
H 1.078 5.364 1.129
H -1.817 0.847 0.504
C -0.848 2.819 -1.038
H 0.500 3.130 2.048
H 1.182 0.303 0.399
C 0.224 3.394 1.038
H -0.830 4.332 -2.563
H -1.833 -3.379 -0.328
N 0.769 7.310 -1.742
H -0.959 0.230 2.475
H 0.068 0.078 -0.933
SMILES: CC(C)CC(=O)C[C@@H](O)c1ccc(C#N)cc1

23
C8H13NO
H -0.357 3.168 0.433
H -0.459 -0.481 2.399
C -1.149 -1.020 -1.308
H -1.838 -1.571 -0.666
N -1.421 1.700 -0.681
H -0.048 0.611 -1.604
H -1.532 -1.022 -2.326
H -0.231 -1.618 0.703
C 0.161 0.278 0.343
H 0.936 -1.254 -2.002
H 0.212 2.920 -1.243
C 0.304 -1.656 -1.211
H 1.691 -1.815 2.106
H 2.424 -0.400 1.289
C -0.171 2.433 -0.350
C -0.794 0.390 -0.829
H -2.015 1.694 0.141
H 0.278 -2.741 -1.293
C 0.349 0.045 1.895
C 0.630 -1.151 0.203
O 0.883 1.504 0.087
C 1.505 -0.951 1.471
H 0.644 0.936 2.442
SMILES: C1N[C@@H]2CC[C@H]3CC[C@@]32O1

35
C10H19ClN2O3
C -0.060 1.475 -3.040
H 0.467 -1.652 -2.446
O 2.219 -0.388 3.490
H -2.818 1.464 -3.216
H 2.402 -0.812 4.332
Cl 0.989 1.551 4.782
C 1.401 -1.131 0.699
H 0.608 1.252 -0.420
H -3.130 0.313 -1.914
H 0.938 1.056 -3.148
C 0.976 0.216 3.555
C 1.036 -1.966 -0.519
H 1.680 -1.767 1.532
N -0.904 -0.986 1.655
C -2.420 1.049 -2.291
H 1.902 -2.551 -0.823
H -0.383 1.859 -4.007
H 0.207 -0.465 3.918
O -1.995 -0.439 1.672
H -2.362 1.862 -1.566
H 1.490 1.401 1.874
N 0.649 -1.093 -1.622
C -0.211 0.593 -0.127
H -1.067 1.204 0.152
H 0.237 -2.670 -0.248
H -0.211 1.488 2.337
H 2.260 -0.504 0.454
H -1.367 -0.991 -0.976
C 0.634 0.814 2.207
H -0.004 2.324 -2.356
C -0.548 -0.323 -1.296
C -1.048 0.430 -2.533
O -0.683 -2.098 2.110
C 0.277 -0.183 1.095
H -1.162 -0.331 -3.314
SMILES: CC(C)[C@@H]1C[C@@](C[C@@H](O)Cl)([N+](=O)[O-])CCN1